Conformers (computed, isolated molecules, atoms numbered as in the SMILES, hydrogens last, from a machine-learned potential, ±0.4 kJ/mol)

CC(=O)c1cnno1:

conformer,shape,ΔE (kJ/mol)
1,C1-C2-C4-C5 179°,0.0
2,C1-C2-C4-C5 0°,8.2

O[C@@H](C[C@H]1CO1)[C@@H](O)Oc1ccccc1:

conformer,shape,ΔE (kJ/mol)
1,H16-O1-C2-C3 172°; O1-C2-C3-C4 -67°; C2-C3-C4-C5 -142°; O1-C2-C7-O8 -56°; C2-C7-O8-H24 43°; hydrogen bond O8-H···O1 2.25 Å,0.0
2,H16-O1-C2-C3 -75°; O1-C2-C3-C4 -156°; C2-C3-C4-C5 -146°; O1-C2-C7-O8 172°; C2-C7-O8-H24 53°; hydrogen bond O8-H···O6 1.83 Å,0.6
3,H16-O1-C2-C3 -40°; O1-C2-C3-C4 69°; C2-C3-C4-C5 -124°; O1-C2-C7-O8 52°; C2-C7-O8-H24 -34°; hydrogen bond O1-H···O6 2.00 Å; hydrogen bond O8-H···O1 2.14 Å,6.1
4,H16-O1-C2-C3 -168°; O1-C2-C3-C4 -63°; C2-C3-C4-C5 -144°; O1-C2-C7-O8 54°; C2-C7-O8-H24 72°; hydrogen bond O1-H···O8 2.26 Å,7.4

O[C@H](C[C@@H]1CO1)[C@@H](O)Oc1ccccc1:

conformer,shape,ΔE (kJ/mol)
1,H16-O1-C2-C3 41°; O1-C2-C3-C4 -62°; C2-C3-C4-C5 123°; O1-C2-C7-O8 -53°; C2-C7-O8-H24 44°; hydrogen bond O1-H···O6 1.98 Å; hydrogen bond O8-H···O1 2.20 Å,0.0
2,H16-O1-C2-C3 64°; O1-C2-C3-C4 170°; C2-C3-C4-C5 143°; O1-C2-C7-O8 -58°; C2-C7-O8-H24 42°; hydrogen bond O8-H···O1 2.26 Å,0.7
3,H16-O1-C2-C3 -52°; O1-C2-C3-C4 67°; C2-C3-C4-C5 35°; O1-C2-C7-O8 -49°; C2-C7-O8-H24 42°; hydrogen bond O1-H···O6 1.96 Å; hydrogen bond O8-H···O1 2.09 Å,0.8
4,H16-O1-C2-C3 57°; O1-C2-C3-C4 -179°; C2-C3-C4-C5 -86°; O1-C2-C7-O8 -52°; C2-C7-O8-H24 39°; hydrogen bond O8-H···O1 2.18 Å,5.0
5,H16-O1-C2-C3 174°; O1-C2-C3-C4 -62°; C2-C3-C4-C5 -97°; O1-C2-C7-O8 179°; C2-C7-O8-H24 62°,8.0